One bond to hydrogen stretched or pressed: calculated positions (Å) and forces (eV/Å, ±0.009); atoms in the order of the SMILES, hydrogens last

molecule                          bond     relaxed length (Å)  length (Å)  force on H, away from its neighbour (eV/Å)  energy above the relaxed shape (eV)
CC(=O)O/C(O)=C\C(=O)Cc1ccc(F)cc1  C12–H25  1.082               0.952       6.666                                       0.381
C=C[C@H](OC/C=C/c1ccco1)C(F)F     C9–H24   1.076               1.183       -2.892                                      0.172
[SiH3]Cc1cccs1                    C5–H14   1.080               0.950       6.735                                       0.383

CC(=O)O/C(O)=C\C(=O)Cc1ccc(F)cc1

Positions:
C1 3.489 1.867 1.686
C2 2.807 0.761 0.962
O3 2.548 0.685 -0.197
O4 2.543 -0.288 1.854
C5 1.598 -1.195 1.508
O6 2.058 -2.450 1.517
C7 0.313 -0.916 1.243
C8 -0.253 0.428 1.301
O9 0.375 1.421 1.639
C10 -1.705 0.539 0.880
C11 -1.900 0.080 -0.544
C12 -2.914 -0.813 -0.881
C13 -3.095 -1.234 -2.195
C14 -2.238 -0.747 -3.163
F15 -2.401 -1.149 -4.435
C16 -1.213 0.134 -2.867
C17 -1.051 0.544 -1.550
H18 3.827 2.610 0.972
H19 4.327 1.478 2.259
H20 2.772 2.305 2.376
H21 3.008 -2.417 1.660
H22 -0.321 -1.743 0.960
H23 -2.317 -0.071 1.548
H24 -1.997 1.582 1.004
H25 -3.496 -1.142 -0.203
H26 -3.879 -1.925 -2.469
H27 -0.561 0.482 -3.654
H28 -0.244 1.222 -1.303

Forces:
C1 0.015 0.012 0.012
C2 -0.023 -0.021 -0.061
O3 0.006 0.005 0.051
O4 0.016 0.022 0.001
C5 0.023 -0.009 0.004
O6 -0.032 -0.009 -0.007
C7 -0.048 -0.022 -0.016
C8 0.007 -0.015 0.004
O9 0.002 0.015 0.000
C10 -0.023 0.004 -0.009
C11 0.060 0.015 -0.148
C12 3.939 2.236 -4.564
C13 0.084 0.052 -0.092
C14 -0.022 -0.020 0.021
F15 0.003 -0.002 -0.028
C16 -0.020 -0.007 0.009
C17 -0.003 0.007 0.024
H18 0.001 -0.005 -0.001
H19 -0.001 -0.001 0.002
H20 -0.007 0.001 -0.002
H21 0.028 0.001 0.004
H22 0.017 0.022 0.016
H23 0.002 -0.001 0.012
H24 0.000 -0.012 0.006
H25 -4.070 -2.301 4.751
H26 0.013 0.014 0.014
H27 0.008 0.002 -0.002
H28 0.024 0.015 0.000

C=C[C@H](OC/C=C/c1ccco1)C(F)F

Positions:
C1 -2.990 2.014 -2.089
C2 -2.427 0.816 -2.210
C3 -1.047 0.491 -1.703
O4 -0.499 1.510 -0.899
C5 -0.963 1.475 0.440
C6 -0.217 0.514 1.313
C7 0.891 -0.136 0.942
C8 1.616 -1.056 1.787
C9 2.736 -1.799 1.563
C10 2.992 -2.522 2.769
C11 2.009 -2.165 3.631
O12 1.161 -1.274 3.054
C13 -0.087 0.340 -2.868
F14 -0.590 -0.554 -3.757
F15 1.102 -0.152 -2.442
H16 -2.473 2.826 -1.597
H17 -3.980 2.204 -2.478
H18 -2.947 0.009 -2.708
H19 -1.055 -0.466 -1.168
H20 -2.032 1.246 0.462
H21 -0.847 2.491 0.823
H22 -0.620 0.368 2.309
H23 1.298 0.008 -0.050
H24 3.357 -1.823 0.556
H25 3.794 -3.211 2.965
H26 1.783 -2.441 4.644
H27 0.094 1.285 -3.378

Forces:
C1 -0.003 0.028 0.013
C2 0.016 0.003 0.008
C3 0.007 -0.004 0.020
O4 -0.013 -0.002 -0.003
C5 0.000 0.011 0.018
C6 0.032 -0.017 -0.012
C7 -0.026 0.008 -0.005
C8 0.000 0.054 -0.118
C9 1.459 -0.078 -2.305
C10 0.052 -0.027 -0.053
C11 0.015 -0.017 0.027
O12 0.013 -0.007 -0.005
C13 0.016 -0.012 -0.026
F14 0.010 0.008 0.015
F15 -0.015 0.004 -0.003
H16 -0.006 -0.012 -0.009
H17 0.002 -0.004 -0.004
H18 -0.010 -0.014 -0.008
H19 -0.006 0.006 -0.005
H20 -0.009 0.002 -0.006
H21 0.002 -0.004 -0.005
H22 -0.003 0.002 0.001
H23 0.000 -0.003 0.015
H24 -1.527 0.070 2.455
H25 -0.006 0.003 0.006
H26 0.000 0.005 -0.014
H27 -0.002 -0.003 0.005

[SiH3]Cc1cccs1

Positions:
Si1 0.511 0.182 2.373
C2 0.904 -0.854 0.853
C3 0.275 -0.283 -0.379
C4 -0.981 -0.511 -0.873
C5 -1.268 0.250 -2.041
C6 -0.228 1.051 -2.412
S7 1.102 0.877 -1.345
H8 -0.951 0.220 2.571
H9 1.013 1.556 2.182
H10 1.147 -0.407 3.570
H11 0.530 -1.867 1.014
H12 1.986 -0.932 0.739
H13 -1.673 -1.203 -0.416
H14 -2.090 0.207 -2.515
H15 -0.165 1.718 -3.253

Forces:
Si1 0.003 0.001 0.008
C2 -0.021 -0.023 0.005
C3 -0.004 -0.014 0.016
C4 0.091 0.045 -0.003
C5 5.658 0.303 3.262
C6 0.081 -0.061 0.108
S7 -0.001 0.021 -0.015
H8 0.001 0.000 0.000
H9 0.000 -0.001 -0.002
H10 0.000 0.003 -0.002
H11 0.009 0.017 -0.003
H12 0.016 -0.001 0.003
H13 -0.001 -0.001 0.000
H14 -5.828 -0.305 -3.361
H15 -0.005 0.016 -0.015